Enthalpies of homolysis (calculated, gas phase, 298.15 K, machine-learned potential, ±0.02 eV)

CS(=O)(=O)c1cccc(S(=O)(=O)NCO)c1

bond	radicals formed	enthalpy of homolysis (eV)
C-S	[CH3] + O=[S](=O)c1cccc(S(=O)(=O)NCO)c1	3.152
C-S	C[S](=O)=O + O=S(=O)(NCO)c1c[c]ccc1	3.564
C-S	CS(=O)(=O)c1c[c]ccc1 + O=[S](=O)NCO	3.738
N-S	CS(=O)(=O)c1cccc([S](=O)=O)c1 + [NH]CO	3.321
C-N	CS(=O)(=O)c1cccc(S([NH])(=O)=O)c1 + [CH2]O	4.020
C-O	[CH2]NS(=O)(=O)c1cccc(S(C)(=O)=O)c1 + [OH]	4.119
C-H	[CH2]S(=O)(=O)c1cccc(S(=O)(=O)NCO)c1 + [H]	4.531
C-H	CS(=O)(=O)c1[c]ccc(S(=O)(=O)NCO)c1 + [H]	4.991
C-H	CS(=O)(=O)c1c[c]cc(S(=O)(=O)NCO)c1 + [H]	4.934
C-H	CS(=O)(=O)c1cc[c]c(S(=O)(=O)NCO)c1 + [H]	4.989
N-H	CS(=O)(=O)c1cccc(S(=O)(=O)[N]CO)c1 + [H]	4.596
C-H	CS(=O)(=O)c1cccc(S(=O)(=O)N[CH]O)c1 + [H]	4.145
O-H	CS(=O)(=O)c1cccc(S(=O)(=O)NC[O])c1 + [H]	4.672
C-H	CS(=O)(=O)c1[c]c(S(=O)(=O)NCO)ccc1 + [H]	5.017

OCC(CO)c1ccc(Cl)cc1

bond	radicals formed	enthalpy of homolysis (eV)
C-O	[OH] + [CH2]C(CO)c1ccc(Cl)cc1	4.099
C-C	[CH2]O + OC[CH]c1ccc(Cl)cc1	3.292
C-C	OC[CH]CO + Clc1cc[c]cc1	4.497
C-Cl	OCC(CO)c1cc[c]cc1 + [Cl]	4.210
O-H	[O]CC(CO)c1ccc(Cl)cc1 + [H]	4.579
C-H	O[CH]C(CO)c1ccc(Cl)cc1 + [H]	4.047
C-H	OC[C](CO)c1ccc(Cl)cc1 + [H]	3.890
C-H	OCC(CO)c1[c]cc(Cl)cc1 + [H]	4.866
C-H	OCC(CO)c1c[c]c(Cl)cc1 + [H]	4.956

NC(=O)c1cccc(CCO)c1

bond	radicals formed	enthalpy of homolysis (eV)
C-N	[NH2] + O=[C]c1cccc(CCO)c1	4.258
C-C	N[C]=O + OCCc1c[c]ccc1	4.356
C-C	NC(=O)c1c[c]ccc1 + [CH2]CO	4.526
C-C	[CH2]c1cccc(C(N)=O)c1 + [CH2]O	3.287
C-O	[CH2]Cc1cccc(C(N)=O)c1 + [OH]	4.147
N-H	[NH]C(=O)c1cccc(CCO)c1 + [H]	4.793
C-H	NC(=O)c1[c]ccc(CCO)c1 + [H]	4.819
C-H	NC(=O)c1c[c]cc(CCO)c1 + [H]	4.893
C-H	NC(=O)c1cc[c]c(CCO)c1 + [H]	4.892
C-H	NC(=O)c1cccc([CH]CO)c1 + [H]	3.877
C-H	NC(=O)c1cccc(C[CH]O)c1 + [H]	4.135
O-H	NC(=O)c1cccc(CC[O])c1 + [H]	4.585
C-H	NC(=O)c1[c]c(CCO)ccc1 + [H]	4.806

CC#CC1CS1

bond	radicals formed	enthalpy of homolysis (eV)
C-C	[CH3] + [C]#CC1CS1	5.420
C-C	[C]#CC + [CH]1CS1	5.420
C-H	[CH2]C#CC1CS1 + [H]	3.906
C-H	CC#C[C]1CS1 + [H]	4.042
C-H	CC#CC1[CH]S1 + [H]	4.369

NC(N)C(=O)NCC(F)(F)F

bond	radicals formed	enthalpy of homolysis (eV)
C-N	[NH2] + N[CH]C(=O)NCC(F)(F)F	3.392
C-C	N[CH]N + O=[C]NCC(F)(F)F	3.687
C-N	NC(N)[C]=O + [NH]CC(F)(F)F	4.371
C-N	[NH]C(=O)C(N)N + [CH2]C(F)(F)F	4.368
C-C	[CH2]NC(=O)C(N)N + F[C](F)F	4.006
C-F	NC(N)C(=O)NC[C](F)F + [F]	5.545
N-H	[NH]C(N)C(=O)NCC(F)(F)F + [H]	4.377
C-H	N[C](N)C(=O)NCC(F)(F)F + [H]	3.538
N-H	NC(N)C(=O)[N]CC(F)(F)F + [H]	4.876
C-H	NC(N)C(=O)N[CH]C(F)(F)F + [H]	4.093

C=COCC=Cc1ccccc1

bond	radicals formed	enthalpy of homolysis (eV)
C-O	[CH]=C + [O]CC=Cc1ccccc1	4.382
C-O	C=C[O] + [CH2]C=Cc1ccccc1	1.998
C-C	[CH2]OC=C + [CH]=Cc1ccccc1	4.300
C-C	[CH]=CCOC=C + [c]1ccccc1	5.069
C-H	[CH]=COCC=Cc1ccccc1 + [H]	4.888
C-H	C=[C]OCC=Cc1ccccc1 + [H]	4.759
C-H	C=CO[CH]C=Cc1ccccc1 + [H]	3.403
C-H	C=COC[C]=Cc1ccccc1 + [H]	4.770
C-H	C=COCC=[C]c1ccccc1 + [H]	4.525
C-H	C=COCC=Cc1[c]cccc1 + [H]	4.895
C-H	C=COCC=Cc1c[c]ccc1 + [H]	4.886
C-H	C=COCC=Cc1cc[c]cc1 + [H]	4.900

CC(C)(C)c1ccnc(F)n1

bond	radicals formed	enthalpy of homolysis (eV)
C-C	[CH3] + C[C](C)c1ccnc(F)n1	3.255
C-C	C[C](C)C + Fc1n[c]ccn1	4.228
C-F	CC(C)(C)c1ccn[c]n1 + [F]	5.572
C-H	[CH2]C(C)(C)c1ccnc(F)n1 + [H]	4.470
C-H	CC(C)(C)c1[c]cnc(F)n1 + [H]	4.980
C-H	CC(C)(C)c1c[c]nc(F)n1 + [H]	4.640

CC(=O)Cc1cc(=O)[nH]c(=O)[nH]1

bond	radicals formed	enthalpy of homolysis (eV)
C-C	[CH3] + O=[C]Cc1cc(=O)[nH]c(=O)[nH]1	3.774
C-C	C[C]=O + [CH2]c1cc(=O)[nH]c(=O)[nH]1	3.120
C-C	[CH2]C(C)=O + O=c1c[c][nH]c(=O)[nH]1	4.363
C-H	[CH2]C(=O)Cc1cc(=O)[nH]c(=O)[nH]1 + [H]	4.159
C-H	CC(=O)[CH]c1cc(=O)[nH]c(=O)[nH]1 + [H]	3.550
C-H	CC(=O)Cc1[c]c(=O)[nH]c(=O)[nH]1 + [H]	5.176
N-H	CC(=O)CC1=CC(=O)[N]C(=O)N1 + [H]	5.280
N-H	CC(=O)CC1=CC(=O)NC(=O)[N]1 + [H]	4.409